Computed bond dissociation enthalpy by substituent (gas phase, 298.15 K, machine-learned potential, ±0.5 kcal/mol):

substituent,molecule,product,bond dissociation enthalpy (kcal/mol)
carbamoyl,COc1cccc(C(N)=O)n1,COc1[c]ccc(C(N)=O)n1 + [H],115.2
amino,COc1cccc(N)n1,COc1[c]ccc(N)n1 + [H],116.0
carboxy,COc1cccc(C(=O)O)n1,COc1[c]ccc(C(=O)O)n1 + [H],115.6
trifluoromethyl,COc1cccc(C(F)(F)F)n1,COc1[c]ccc(C(F)(F)F)n1 + [H],115.2
bromo,COc1cccc(Br)n1,COc1[c]ccc(Br)n1 + [H],115.5
mercapto,COc1cccc(S)n1,COc1[c]ccc(S)n1 + [H],115.6
benzyl,COc1cccc(Cc2ccccc2)n1,COc1[c]ccc(Cc2ccccc2)n1 + [H],114.9
ethyl,CCc1cccc(OC)n1,CCc1cc[c]c(OC)n1 + [H],114.9
nitro,COc1cccc([N+](=O)[O-])n1,COc1[c]ccc([N+](=O)[O-])n1 + [H],115.7
methylsulfonyl,COc1cccc(S(C)(=O)=O)n1,COc1[c]ccc(S(C)(=O)=O)n1 + [H],115.3
acetyl,COc1cccc(C(C)=O)n1,COc1[c]ccc(C(C)=O)n1 + [H],114.9
hydroxy,COc1cccc(O)n1,COc1[c]ccc(O)n1 + [H],116.3
cyclopropyl,COc1cccc(C2CC2)n1,COc1[c]ccc(C2CC2)n1 + [H],115.1
hydroxymethyl,COc1cccc(CO)n1,COc1[c]ccc(CO)n1 + [H],115.5
phenyl,COc1cccc(-c2ccccc2)n1,COc1[c]ccc(-c2ccccc2)n1 + [H],115.0
cyano,COc1cccc(C#N)n1,COc1[c]ccc(C#N)n1 + [H],115.2
chloro,COc1cccc(Cl)n1,COc1[c]ccc(Cl)n1 + [H],115.7
dimethylamino,COc1cccc(N(C)C)n1,COc1[c]ccc(N(C)C)n1 + [H],116.0
tert-butyl,COc1cccc(C(C)(C)C)n1,COc1[c]ccc(C(C)(C)C)n1 + [H],114.9
acetamido,COc1cccc(NC(C)=O)n1,COc1[c]ccc(NC(C)=O)n1 + [H],115.8
fluoro,COc1cccc(F)n1,COc1[c]ccc(F)n1 + [H],116.2
methoxy,COc1cccc(OC)n1,COc1[c]ccc(OC)n1 + [H],116.2
acetoxy,COc1cccc(OC(C)=O)n1,COc1[c]ccc(OC(C)=O)n1 + [H],115.7
methylthio,COc1cccc(SC)n1,COc1[c]ccc(SC)n1 + [H],115.6
aminomethyl,COc1cccc(CN)n1,COc1[c]ccc(CN)n1 + [H],115.0
H,COc1ccccn1 (2-methoxypyridine),COc1[c]cccn1 + [H],114.6
methoxycarbonyl,COC(=O)c1cccc(OC)n1,COC(=O)c1cc[c]c(OC)n1 + [H],114.8
vinyl,C=Cc1cccc(OC)n1,C=Cc1cc[c]c(OC)n1 + [H],115.0
ethynyl,C#Cc1cccc(OC)n1,C#Cc1cc[c]c(OC)n1 + [H],115.0
isopropyl,COc1cccc(C(C)C)n1,COc1[c]ccc(C(C)C)n1 + [H],114.9
formyl,COc1cccc(C=O)n1,COc1[c]ccc(C=O)n1 + [H],115.0